## Conformers of CC(=O)NC/C=C\C(=O)CC1CC1 (computed, gas phase, atoms numbered as in the SMILES, hydrogens last, machine-learned potential, ±0.4 kJ/mol)

conformer,shape,energy above the lowest (kJ/mol)
1,C1-C2-N4-C5 174°; C2-N4-C5-C6 -76°; N4-C5-C6-C7 -73°; C6-C7-C8-O9 14°; C7-C8-C10-C11 -176°; hydrogen bond N4-H···O9 2.24 Å,0.00
2,C1-C2-N4-C5 173°; C2-N4-C5-C6 -75°; N4-C5-C6-C7 -73°; C6-C7-C8-O9 15°; C7-C8-C10-C11 175°; hydrogen bond N4-H···O9 2.23 Å,0.00
3,C1-C2-N4-C5 -174°; C2-N4-C5-C6 78°; N4-C5-C6-C7 76°; C6-C7-C8-O9 -19°; C7-C8-C10-C11 -69°; hydrogen bond N4-H···O9 2.25 Å,0.43
4,C1-C2-N4-C5 173°; C2-N4-C5-C6 -75°; N4-C5-C6-C7 -70°; C6-C7-C8-O9 10°; C7-C8-C10-C11 -73°; hydrogen bond N4-H···O9 2.21 Å,1.01
5,C1-C2-N4-C5 176°; C2-N4-C5-C6 -79°; N4-C5-C6-C7 -76°; C6-C7-C8-O9 18°; C7-C8-C10-C11 78°; hydrogen bond N4-H···O9 2.24 Å,1.59